**Enthalpies of homolysis, calculated (gas phase, 298.15 K, from a machine-learned potential, ±0.02 eV)**

CSc1cccc([N+](=O)[O-])n1:

bond: radicals formed; enthalpy of homolysis (eV)
C-S: [CH3] (methyl radical) + O=[N+]([O-])c1cccc([S])n1; 3.310
C-S: C[S] + O=[N+]([O-])c1ccc[c]n1; 3.759
C-H: [CH2]Sc1cccc([N+](=O)[O-])n1 + [H] (hydrogen atom); 4.133
C-H: CSc1[c]ccc([N+](=O)[O-])n1 + [H] (hydrogen atom); 4.969
C-H: CSc1c[c]cc([N+](=O)[O-])n1 + [H] (hydrogen atom); 4.907
C-H: CSc1cc[c]c([N+](=O)[O-])n1 + [H] (hydrogen atom); 5.037
C-N: CSc1ccc[c]n1 + O=[N+][O-]; 2.918

CN(C)CC(=O)Nc1cccc(C(N)=O)c1:

C-N: [CH3] (methyl radical) + C[N]CC(=O)Nc1cccc(C(N)=O)c1; 3.397
C-N: C[N]C + [CH2]C(=O)Nc1cccc(C(N)=O)c1; 3.415
C-C: [CH2]N(C)C + NC(=O)c1cccc(N[C]=O)c1; 3.590
C-N: CN(C)C[C]=O + [NH]c1cccc(C(N)=O)c1; 3.765
C-N: CN(C)CC([NH])=O + NC(=O)c1c[c]ccc1; 5.026
C-C: CN(C)CC(=O)Nc1c[c]ccc1 + N[C]=O; 4.394
C-N: CN(C)CC(=O)Nc1cccc([C]=O)c1 + [NH2] (amino radical); 4.278
C-H: [CH2]N(C)CC(=O)Nc1cccc(C(N)=O)c1 + [H] (hydrogen atom); 4.080
C-H: CN(C)[CH]C(=O)Nc1cccc(C(N)=O)c1 + [H] (hydrogen atom); 3.882
N-H: CN(C)CC(=O)[N]c1cccc(C(N)=O)c1 + [H] (hydrogen atom); 4.407
C-H: CN(C)CC(=O)Nc1[c]ccc(C(N)=O)c1 + [H] (hydrogen atom); 4.917
C-H: CN(C)CC(=O)Nc1c[c]cc(C(N)=O)c1 + [H] (hydrogen atom); 4.894
C-H: CN(C)CC(=O)Nc1cc[c]c(C(N)=O)c1 + [H] (hydrogen atom); 4.848
N-H: CN(C)CC(=O)Nc1cccc(C([NH])=O)c1 + [H] (hydrogen atom); 4.811
C-H: CN(C)CC(=O)Nc1[c]c(C(N)=O)ccc1 + [H] (hydrogen atom); 4.790

Cc1cscc1Cl:

C-C: [CH3] (methyl radical) + Clc1[c]csc1; 4.718
C-Cl: Cc1[c]csc1 + [Cl] (chlorine atom); 4.282
C-H: [CH2]c1cscc1Cl + [H] (hydrogen atom); 3.930
C-H: Cc1[c]scc1Cl + [H] (hydrogen atom); 5.107
C-H: Cc1cs[c]c1Cl + [H] (hydrogen atom); 5.178

C#CCNC(=O)NCC(=O)O:

C-C: [C]#C + [CH2]NC(=O)NCC(=O)O; 5.047
C-N: C#C[CH2] + [NH]C(=O)NCC(=O)O; 3.377
C-N: C#CC[NH] + O=[C]NCC(=O)O; 4.107
C-N: C#CCN[C]=O + [NH]CC(=O)O; 4.103
C-N: C#CCNC([NH])=O + [CH2]C(=O)O; 3.777
C-C: C#CCNC(=O)N[CH2] + O=[C]O; 3.746
C-O: C#CCNC(=O)NC[C]=O + [OH] (hydroxyl radical); 4.811
C-H: [C]#CCNC(=O)NCC(=O)O + [H] (hydrogen atom); 5.793
C-H: C#C[CH]NC(=O)NCC(=O)O + [H] (hydrogen atom); 3.558
N-H: C#CC[N]C(=O)NCC(=O)O + [H] (hydrogen atom); 4.459
N-H: C#CCNC(=O)[N]CC(=O)O + [H] (hydrogen atom); 4.490
C-H: C#CCNC(=O)N[CH]C(=O)O + [H] (hydrogen atom); 3.603
O-H: C#CCNC(=O)NCC([O])=O + [H] (hydrogen atom); 4.817

C=CC1CC1COC:

C-C: [CH]=C (vinyl radical) + COCC1[CH]C1; 4.763
C-C: C=CC1[CH]C1 + [CH2]OC; 4.089
C-O: [CH2]C1CC1C=C + C[O] (methoxy radical); 3.534
C-O: C=CC1CC1C[O] + [CH3] (methyl radical); 3.655
C-H: [CH]=CC1CC1COC + [H] (hydrogen atom); 4.856
C-H: C=[C]C1CC1COC + [H] (hydrogen atom); 4.629
C-H: C=C[C]1CC1COC + [H] (hydrogen atom); 4.115
C-H: C=CC1[CH]C1COC + [H] (hydrogen atom); 4.721
C-H: C=CC1C[C]1COC + [H] (hydrogen atom); 4.633
C-H: C=CC1CC1[CH]OC + [H] (hydrogen atom); 4.057
C-H: [CH2]OCC1CC1C=C + [H] (hydrogen atom); 4.169

CC(C)(C)c1ccc(C(=O)O)o1:

C-C: [CH3] (methyl radical) + C[C](C)c1ccc(C(=O)O)o1; 3.142
C-C: C[C](C)C (tert-butyl radical) + O=C(O)c1cc[c]o1; 4.797
C-C: CC(C)(C)c1cc[c]o1 + O=[C]O; 4.924
C-O: CC(C)(C)c1ccc([C]=O)o1 + [OH] (hydroxyl radical); 4.696
C-H: [CH2]C(C)(C)c1ccc(C(=O)O)o1 + [H] (hydrogen atom); 4.462
C-H: CC(C)(C)c1[c]cc(C(=O)O)o1 + [H] (hydrogen atom); 5.201
C-H: CC(C)(C)c1c[c]c(C(=O)O)o1 + [H] (hydrogen atom); 5.225
O-H: CC(C)(C)c1ccc(C([O])=O)o1 + [H] (hydrogen atom); 4.775